# Reaction enthalpies from bond strengths, calculated (isolated molecules, 298.15 K, bond dissociation enthalpies in kJ/mol, ±2 kJ/mol)

O=C(O)N1CCC(C(F)(F)F)C1 + hydrogen sulfide, S → O=C(O)S + FC(F)(F)C1CCNC1
Broken: C-N in O=C(O)N1CCC(C(F)(F)F)C1 399.1, S-H in hydrogen sulfide, S 380.5
Formed: C-S in O=C(O)S 326.6, N-H in FC(F)(F)C1CCNC1 387.8
ΔH = 779.6 - 714.4 = 65.2 kJ/mol

C=CC(C)C + hydrogen chloride, Cl → vinyl chloride, C=CCl + propane, CCC
Broken: C-C in C=CC(C)C 413.1, Cl-H in hydrogen chloride, Cl 431.1
Formed: C-Cl in vinyl chloride, C=CCl 396.0, C-H in propane, CCC 411.8
ΔH = 844.2 - 807.8 = 36.4 kJ/mol